## Calculated enthalpies of isomers of C11H9F3N6O2 (gas phase, 298.15 K, machine-learned potential, ±4 kJ/mol)

isomer: enthalpy above the lowest of these (kJ/mol)
C[C@](CO)(c1cc(OC(F)(F)F)nnn1)n1nccc1C#N: 0
O=C(c1cnncn1)[C@H]([C@H](CO)c1cnncn1)C(F)(F)F: 5